## Electron affinities of radicals (computed, gas phase, 298.15 K, ±1.8 kJ/mol)

radical: anion | electron affinity (kJ/mol)
CC=NCC[O]: CC=NCC[O-] | 193.4